**Electron affinities of radicals, computed (gas phase, 298.15 K, ±0.02 eV)**

radical,anion,electron affinity (eV)
[NH]C(O)(O)CCc1ccccc1,[NH-]C(O)(O)CCc1ccccc1,1.946
NC([O])(O)CCc1ccccc1,NC([O-])(O)CCc1ccccc1,2.851
[C]#Cc1ccc2ccc(Br)cc2n1,[C-]#Cc1ccc2ccc(Br)cc2n1,3.696